Reaction enthalpies from bond strengths (calculated, isolated molecules, 298.15 K, bond dissociation enthalpies in kJ/mol, from a machine-learned potential, ±2 kJ/mol)

CSC1CC(CO)OC1=O + hydrogen bromide, Br → O=C1OC(CO)CC1Br + methanethiol, CS: ΔH 26.9 kJ/mol
  broken: C-S in CSC1CC(CO)OC1=O 283.4, Br-H in hydrogen bromide, Br 364.7
  formed: C-Br in O=C1OC(CO)CC1Br 260.9, S-H in methanethiol, CS 360.3